Calculated bond strengths (isolated molecules, 298.15 K, machine-learned potential, ±2 kJ/mol)

CS(=O)(=O)c1ccc(S)s1

bond: radicals formed, bond dissociation enthalpy (kJ/mol)
- C-H: CS(=O)(=O)c1[c]cc(S)s1 + hydrogen atom ([H]), 490.0
- C-H: CS(=O)(=O)c1c[c]c(S)s1 + hydrogen atom ([H]), 488.2
- C-H: [CH2]S(=O)(=O)c1ccc(S)s1 + hydrogen atom ([H]), 435.1
- C-S: CS(=O)(=O)c1cc[c]s1 + sulfanyl radical ([SH]), 381.9
- C-S: C[S](=O)=O + Sc1cc[c]s1, 355.6
- S-H: CS(=O)(=O)c1ccc([S])s1 + hydrogen atom ([H]), 319.1
- C-S: methyl radical ([CH3]) + O=[S](=O)c1ccc(S)s1, 304.5

CS(=O)c1ccc(C2CO2)s1

- C-H: CS(=O)c1[c]cc(C2CO2)s1 + hydrogen atom ([H]), 485.8
- C-H: CS(=O)c1c[c]c(C2CO2)s1 + hydrogen atom ([H]), 483.8
- C-C: CS(=O)c1cc[c]s1 + [CH]1CO1, 474.7
- C-H: CS(=O)c1ccc(C2[CH]O2)s1 + hydrogen atom ([H]), 433.6
- C-H: [CH2]S(=O)c1ccc(C2CO2)s1 + hydrogen atom ([H]), 428.5
- C-H: CS(=O)c1ccc([C]2CO2)s1 + hydrogen atom ([H]), 396.8
- C-S: C[S]=O + [c]1ccc(C2CO2)s1, 287.7
- C-S: methyl radical ([CH3]) + O=[S]c1ccc(C2CO2)s1, 211.2

CS(=O)c1ccc(CC#N)s1

- C-H: CS(=O)c1c[c]c(CC#N)s1 + hydrogen atom ([H]), 486.6
- C-H: CS(=O)c1[c]cc(CC#N)s1 + hydrogen atom ([H]), 486.2
- C-C: [CH2]c1ccc(S(C)=O)s1 + [C]#N, 430.6
- C-H: [CH2]S(=O)c1ccc(CC#N)s1 + hydrogen atom ([H]), 427.1
- C-C: CS(=O)c1cc[c]s1 + [CH2]C#N, 411.5
- C-H: CS(=O)c1ccc([CH]C#N)s1 + hydrogen atom ([H]), 333.6
- C-S: C[S]=O + N#CCc1cc[c]s1, 286.8
- C-S: methyl radical ([CH3]) + N#CCc1ccc([S]=O)s1, 211.3

CS(=O)c1ccc(O)s1

- C-H: CS(=O)c1c[c]c(O)s1 + hydrogen atom ([H]), 486.7
- C-H: CS(=O)c1[c]cc(O)s1 + hydrogen atom ([H]), 483.4
- C-O: CS(=O)c1cc[c]s1 + hydroxyl radical ([OH]), 462.0
- C-H: [CH2]S(=O)c1ccc(O)s1 + hydrogen atom ([H]), 430.8
- O-H: CS(=O)c1ccc([O])s1 + hydrogen atom ([H]), 293.2
- C-S: C[S]=O + Oc1cc[c]s1, 289.8
- C-S: methyl radical ([CH3]) + O=[S]c1ccc(O)s1, 211.4